**Bond dissociation enthalpy by substituent (computed, gas phase, 298.15 K, ±0.02 eV)**

substituent: molecule | product | bond dissociation enthalpy (eV)
ethynyl: C#CC(C=O)CC(C)(C)C | C#C[CH]C=O + [CH2]C(C)(C)C | 3.088
phenoxy: CC(C)(C)CC(C=O)Oc1ccccc1 | [CH2]C(C)(C)C + O=C[CH]Oc1ccccc1 | 3.287
2-hydroxyethyl: CC(C)(C)CC(C=O)CCO | [CH2]C(C)(C)C + O=C[CH]CCO | 3.368
chloro: CC(C)(C)CC(Cl)C=O | [CH2]C(C)(C)C + O=C[CH]Cl | 3.404
aminomethyl: CC(C)(C)CC(C=O)CN | [CH2]C(C)(C)C + NC[CH]C=O | 3.454
bromo: CC(C)(C)CC(Br)C=O | [CH2]C(C)(C)C + O=C[CH]Br | 3.508
H: CC(C)(C)CCC=O | [CH2]C(C)(C)C + [CH2]C=O | 3.579